Conformers (calculated, isolated molecules, atoms numbered as in the SMILES, hydrogens last, ±0.004 eV)

**NC(=O)[C@@H]1C[C@@H](S(=O)(=O)[C@@H]2CCOC[C@H]3OCCC[C@H]23)SCN1**

| conformer | shape | energy above the lowest (eV) |
| --- | --- | --- |
| 1 | H24-N1-C2-O3 3°; N1-C2-C4-C5 167°; C5-C6-S7-O8 -50°; C6-S7-C10-C11 -180°; C2 on C4 axial; S7 on C6 equatorial; C14 on C15 equatorial; C10 on C20 equatorial | 0.000 |
| 2 | H24-N1-C2-O3 174°; N1-C2-C4-C5 165°; C5-C6-S7-O8 16°; C6-S7-C10-C11 55°; C2 on C4 axial; S7 on C6 equatorial; C14 on C15 equatorial; C10 on C20 equatorial | 0.054 |
| 3 | H24-N1-C2-O3 -6°; N1-C2-C4-C5 154°; C5-C6-S7-O8 138°; C6-S7-C10-C11 53°; C2 on C4 equatorial; S7 on C6 axial; C14 on C15 equatorial; C10 on C20 equatorial | 0.105 |
| 4 | H24-N1-C2-O3 -1°; N1-C2-C4-C5 171°; C5-C6-S7-O8 176°; C6-S7-C10-C11 -56° | 0.155 |
| 5 | H24-N1-C2-O3 9°; N1-C2-C4-C5 104°; C5-C6-S7-O8 66°; C6-S7-C10-C11 -151° | 0.155 |

**NC(=O)[C@@H]1C[C@@H](S)[C@@H]2Oc3[nH]ccc3[C@H]2[C@H]1/N=C/c1ccco1**

| conformer | shape | energy above the lowest (eV) |
| --- | --- | --- |
| 1 | H24-N1-C2-O3 177°; N1-C2-C4-C5 -22°; C5-C6-S7-H30 174°; C15-C16-N17-C18 -98°; N17-C18-C19-C20 -2°; C2 on C4 axial; S7 on C6 equatorial; O9 on C8 equatorial; C14 on C15 equatorial; N17 on C16 axial | 0.000 |
| 2 | H24-N1-C2-O3 172°; N1-C2-C4-C5 -159°; C5-C6-S7-H30 170°; C15-C16-N17-C18 -108°; N17-C18-C19-C20 -4° | 0.066 |
| 3 | H24-N1-C2-O3 175°; N1-C2-C4-C5 -163°; C5-C6-S7-H30 -60°; C15-C16-N17-C18 -105°; N17-C18-C19-C20 -3° | 0.103 |
| 4 | H24-N1-C2-O3 171°; N1-C2-C4-C5 -98°; C5-C6-S7-H30 168°; C15-C16-N17-C18 -123°; N17-C18-C19-C20 -180° | 0.104 |
| 5 | H24-N1-C2-O3 7°; N1-C2-C4-C5 -163°; C5-C6-S7-H30 56°; C15-C16-N17-C18 -98°; N17-C18-C19-C20 -3° | 0.124 |